A relaxed molecule, calculated positions (Å). Atoms in the order of the SMILES, hydrogens last

**O=C[C@H]1CC[C@@H](c2ccc(Cl)cc2)CC1**

C6 [C@@H]: H22, C7, C14 clockwise seen from C5

atom x y z
O1 2.609 2.308 -1.266
C2 1.554 2.486 -1.825
C3 0.224 2.683 -1.143
C4 -0.808 1.721 -1.744
C5 -0.563 0.285 -1.293
C6 -0.559 0.178 0.234
C7 -0.384 -1.247 0.693
C8 0.790 -1.954 0.421
C9 0.952 -3.268 0.838
C10 -0.074 -3.889 1.540
Cl11 0.122 -5.528 2.066
C12 -1.251 -3.214 1.825
C13 -1.395 -1.897 1.398
C14 0.510 1.105 0.819
C15 0.306 2.551 0.374
H16 1.510 2.521 -2.931
H17 -0.074 3.704 -1.410
H18 -0.788 1.786 -2.835
H19 -1.804 2.036 -1.427
H20 0.400 -0.066 -1.676
H21 -1.326 -0.374 -1.711
H22 -1.537 0.522 0.591
H23 1.595 -1.476 -0.121
H24 1.862 -3.809 0.627
H25 -2.038 -3.710 2.372
H26 -2.312 -1.369 1.621
H27 0.491 1.045 1.908
H28 1.496 0.767 0.498
H29 -0.625 2.933 0.802
H30 1.118 3.171 0.752